Bond dissociation enthalpy by substituent (computed, isolated molecules, 298.15 K, ±0.02 eV)

| substituent | molecule | product | bond dissociation enthalpy (eV) |
| --- | --- | --- | --- |
| H | CSC(=O)CC=O | CS[C]=O + [CH2]C=O | 3.216 |
| 2-furyl | CSC(=O)CC(=O)c1ccco1 | CS[C]=O + [CH2]C(=O)c1ccco1 | 3.242 |
| tert-butyl | CSC(=O)CC(=O)C(C)(C)C | CS[C]=O + [CH2]C(=O)C(C)(C)C | 3.248 |
| methyl | CSC(=O)CC(C)=O | CS[C]=O + [CH2]C(C)=O | 3.287 |
| vinyl | C=CC(=O)CC(=O)SC | [CH2]C(=O)C=C + CS[C]=O | 3.290 |
| isopropenyl | C=C(C)C(=O)CC(=O)SC | [CH2]C(=O)C(=C)C + CS[C]=O | 3.297 |
| amino | CSC(=O)CC(N)=O | CS[C]=O + [CH2]C(N)=O | 3.481 |

| substituent | molecule | product | bond dissociation enthalpy (eV) |
| --- | --- | --- | --- |
| acetamido | CC(=O)Nc1ccc(NC(C)=O)nc1 | CC(=O)Nc1[c]cc(NC(C)=O)nc1 + [H] | 4.896 |
| methylthio | CSc1ccc(NC(C)=O)cn1 | CSc1c[c]c(NC(C)=O)cn1 + [H] | 4.905 |
| amino | CC(=O)Nc1ccc(N)nc1 | CC(=O)Nc1[c]cc(N)nc1 + [H] | 4.905 |
| mercapto | CC(=O)Nc1ccc(S)nc1 | CC(=O)Nc1[c]cc(S)nc1 + [H] | 4.906 |
| isopropyl | CC(=O)Nc1ccc(C(C)C)nc1 | CC(=O)Nc1[c]cc(C(C)C)nc1 + [H] | 4.909 |
| benzyl | CC(=O)Nc1ccc(Cc2ccccc2)nc1 | CC(=O)Nc1[c]cc(Cc2ccccc2)nc1 + [H] | 4.910 |
| chloro | CC(=O)Nc1ccc(Cl)nc1 | CC(=O)Nc1[c]cc(Cl)nc1 + [H] | 4.913 |
| hydroxy | CC(=O)Nc1ccc(O)nc1 | CC(=O)Nc1[c]cc(O)nc1 + [H] | 4.919 |
| phenyl | CC(=O)Nc1ccc(-c2ccccc2)nc1 | CC(=O)Nc1[c]cc(-c2ccccc2)nc1 + [H] | 4.919 |
| methylsulfonyl | CC(=O)Nc1ccc(S(C)(=O)=O)nc1 | CC(=O)Nc1[c]cc(S(C)(=O)=O)nc1 + [H] | 4.920 |
| trifluoromethyl | CC(=O)Nc1ccc(C(F)(F)F)nc1 | CC(=O)Nc1[c]cc(C(F)(F)F)nc1 + [H] | 4.922 |
| vinyl | C=Cc1ccc(NC(C)=O)cn1 | C=Cc1c[c]c(NC(C)=O)cn1 + [H] | 4.925 |

| substituent | molecule | product | bond dissociation enthalpy (eV) |
| --- | --- | --- | --- |
| hydroxymethyl | CC(C)C1CCN(CO)CC1 | CC(C)[C]1CCN(CO)CC1 + [H] | 4.205 |
| H | CC(C)C1CCNCC1 | CC(C)[C]1CCNCC1 + [H] | 4.214 |
| carboxy | CC(C)C1CCN(C(=O)O)CC1 | CC(C)[C]1CCN(C(=O)O)CC1 + [H] | 4.215 |
| isopropyl | CC(C)C1CCN(C(C)C)CC1 | CC(C)[C]1CCN(C(C)C)CC1 + [H] | 4.219 |
| cyano | CC(C)C1CCN(C#N)CC1 | CC(C)[C]1CCN(C#N)CC1 + [H] | 4.221 |
| benzyl | CC(C)C1CCN(Cc2ccccc2)CC1 | CC(C)[C]1CCN(Cc2ccccc2)CC1 + [H] | 4.222 |
| ethyl | CCN1CCC(C(C)C)CC1 | CCN1CC[C](C(C)C)CC1 + [H] | 4.224 |
| amino | CC(C)C1CCN(N)CC1 | CC(C)[C]1CCN(N)CC1 + [H] | 4.225 |
| phenyl | CC(C)C1CCN(c2ccccc2)CC1 | CC(C)[C]1CCN(c2ccccc2)CC1 + [H] | 4.226 |
| ethynyl | C#CN1CCC(C(C)C)CC1 | C#CN1CC[C](C(C)C)CC1 + [H] | 4.228 |
| trifluoromethyl | CC(C)C1CCN(C(F)(F)F)CC1 | CC(C)[C]1CCN(C(F)(F)F)CC1 + [H] | 4.230 |
| acetamido | CC(=O)NN1CCC(C(C)C)CC1 | CC(=O)NN1CC[C](C(C)C)CC1 + [H] | 4.230 |